**Reaction thermochemistry, calculated (gas phase, 298.15 K, ±0.7 kcal/mol)**

| reaction | type | reaction enthalpy (kcal/mol) |
| --- | --- | --- |
| CSCC(=O)NCC(F)(F)F + water, O = CSCC(=O)O + NCC(F)(F)F | hydrolysis of the C(=O)-N bond | 6.7 |